One bond to hydrogen stretched or pressed: computed positions (Å) and forces (eV/Å, ±0.009); atoms in the order of the SMILES, hydrogens last

molecule                                       bond     relaxed length (Å)  length (Å)  force on H, away from its neighbour (eV/Å)  energy above the relaxed shape (eV)
CC(=O)OC[C@@H](O)[C@@H](O)c1ccc(Cl)cc1         C11–H26  1.083               1.408       -4.708                                      1.034
CO/N=C/C=C\c1ccc(C#N)cc1                       C1–H17   1.086               1.411       -4.642                                      1.020
N#CC/N=C/C=C\c1ccc(N)cc1                       C6–H18   1.081               0.953       6.584                                       0.373
OCCF                                           C2–H7    1.094               1.422       -4.254                                      0.954
FCCCCc1ccc(F)cc1                               C4–H17   1.091               1.309       -3.903                                      0.522
COC[C@@H]1COC(=O)[C@H]1c1ccc([N+](=O)[O-])cc1  C3–H22   1.098               1.317       -3.679                                      0.501

# CC(=O)OC[C@@H](O)[C@@H](O)c1ccc(Cl)cc1

29
positions, forces
C -3.270 1.041 0.961 -0.012 0.016 -0.004
C -2.639 -0.280 0.661 0.008 -0.025 -0.004
O -3.196 -1.200 0.102 0.000 0.002 -0.001
O -1.370 -0.315 1.062 -0.008 0.028 0.004
C -0.623 -1.518 0.807 0.003 -0.019 0.011
C -0.244 -1.770 -0.646 0.012 -0.011 -0.002
O -1.259 -2.408 -1.396 -0.046 0.014 0.013
C 0.215 -0.522 -1.421 -0.048 -0.029 -0.018
O -0.895 0.298 -1.730 0.009 0.040 0.023
C 1.252 0.270 -0.674 0.030 -0.370 -0.226
C 2.544 -0.241 -0.560 0.944 -3.410 -1.766
C 3.521 0.437 0.158 0.175 -0.353 -0.146
C 3.197 1.645 0.759 -0.080 0.022 -0.022
Cl 4.407 2.505 1.649 0.006 -0.013 -0.003
C 1.921 2.180 0.647 -0.018 0.041 0.032
C 0.951 1.487 -0.069 0.090 0.026 0.027
H -3.020 1.367 1.966 0.001 -0.002 0.003
H -4.344 0.970 0.831 0.008 -0.002 0.004
H -2.865 1.769 0.258 -0.002 -0.001 -0.001
H 0.282 -1.381 1.393 -0.002 -0.004 0.001
H -1.179 -2.375 1.188 0.006 0.006 -0.004
H 0.604 -2.460 -0.604 0.008 0.006 0.002
H -2.102 -2.214 -0.959 0.033 -0.002 -0.019
H 0.661 -0.892 -2.350 0.023 0.012 0.019
H -1.518 -0.277 -2.185 -0.015 -0.017 -0.012
H 2.875 -1.456 -1.190 -1.120 4.064 2.097
H 4.523 0.043 0.243 -0.006 0.017 0.013
H 1.693 3.126 1.116 0.001 -0.012 -0.013
H -0.044 1.892 -0.165 0.005 -0.028 -0.010

# CO/N=C/C=C\c1ccc(C#N)cc1

24
positions, forces
C -1.905 -4.656 -0.033 -1.328 -1.091 -3.309
O -1.484 -3.321 -0.280 -0.156 -0.186 -0.307
N -0.937 -2.811 0.886 0.000 -0.079 0.106
C -0.570 -1.592 0.718 -0.006 -0.009 -0.026
C -0.005 -0.890 1.851 -0.006 0.002 -0.028
C 0.492 0.361 1.837 0.005 0.002 -0.032
C 0.653 1.238 0.668 -0.018 0.008 0.006
C 1.112 0.766 -0.567 -0.001 0.022 0.017
C 1.254 1.624 -1.647 -0.007 -0.016 -0.008
C 0.940 2.976 -1.505 0.010 -0.006 0.002
C 1.082 3.866 -2.620 0.008 0.081 -0.098
N 1.193 4.589 -3.519 -0.007 -0.072 0.084
C 0.504 3.467 -0.273 -0.014 0.007 0.021
C 0.372 2.603 0.801 0.018 -0.013 -0.007
H -2.677 -4.678 0.732 -0.162 -0.064 -0.227
H -1.062 -5.272 0.276 -0.054 -0.091 -0.273
H -2.425 -5.123 -1.259 1.714 1.530 4.034
H -0.715 -1.105 -0.241 -0.004 -0.002 0.006
H -0.042 -1.426 2.789 0.001 -0.016 0.025
H 0.787 0.792 2.785 0.003 0.006 0.020
H 1.390 -0.272 -0.673 0.006 -0.017 -0.003
H 1.614 1.255 -2.596 -0.001 0.003 0.004
H 0.274 4.517 -0.166 0.002 0.001 -0.004
H 0.037 2.984 1.756 -0.001 -0.002 -0.005

# N#CC/N=C/C=C\c1ccc(N)cc1

25
positions, forces
N -2.611 1.495 2.168 -0.013 -0.003 -0.003
C -1.699 2.010 2.658 0.032 0.010 0.009
C -0.494 2.622 3.245 -0.021 -0.008 -0.017
N 0.770 2.258 2.631 0.023 0.007 0.021
C 0.762 1.532 1.580 -0.107 -0.092 -0.109
C 2.012 1.194 0.921 -5.166 -3.003 -2.179
C 2.131 0.360 -0.131 -0.150 -0.033 -0.001
C 1.085 -0.460 -0.750 0.020 -0.001 -0.039
C 1.096 -0.648 -2.137 0.007 0.014 0.032
C 0.114 -1.387 -2.775 -0.013 -0.032 -0.031
C -0.909 -1.989 -2.037 0.018 0.026 0.047
N -1.866 -2.780 -2.665 0.012 -0.007 -0.035
C -0.905 -1.845 -0.648 0.002 0.000 -0.048
C 0.076 -1.095 -0.020 0.001 0.000 0.016
H -0.600 3.705 3.204 0.000 0.011 0.001
H -0.455 2.350 4.299 0.004 -0.003 0.013
H -0.165 1.179 1.126 -0.007 0.010 0.020
H 2.784 1.645 1.250 5.350 3.103 2.258
H 3.108 0.292 -0.595 0.027 0.001 0.000
H 1.879 -0.189 -2.726 0.007 0.000 -0.007
H 0.141 -1.510 -3.850 -0.002 0.007 0.017
H -2.729 -2.876 -2.158 -0.025 -0.001 0.017
H -2.026 -2.558 -3.633 0.003 -0.004 0.005
H -1.670 -2.332 -0.058 -0.004 -0.002 0.007
H 0.071 -1.029 1.059 0.001 -0.002 0.005

# OCCF

9
positions, forces
O 0.389 -1.436 -0.559 -0.063 0.302 0.504
C 0.369 -0.421 0.422 -1.856 -1.264 2.371
C -0.166 0.873 -0.126 -0.363 -0.130 0.327
F -1.492 0.677 -0.508 0.064 0.049 -0.046
H -0.510 -1.541 -0.879 -0.026 0.021 -0.018
H 1.397 -0.273 0.747 -0.142 -0.141 0.227
H -0.405 -0.811 1.549 2.329 1.258 -3.332
H 0.386 1.180 -1.012 0.039 -0.060 -0.012
H -0.147 1.661 0.626 0.017 -0.036 -0.020

# FCCCCc1ccc(F)cc1

24
positions, forces
F -1.731 -3.787 0.826 0.055 -0.017 0.016
C -0.582 -3.064 1.136 -0.055 -0.006 -0.004
C -0.395 -1.944 0.145 -0.222 -0.123 -0.065
C -1.535 -0.937 0.173 -2.814 -1.533 -0.651
C -1.355 0.190 -0.846 -0.153 -0.116 -0.096
C -0.134 1.029 -0.579 0.020 -0.018 0.054
C -0.115 1.925 0.491 0.012 0.013 0.013
C 1.015 2.680 0.782 -0.001 0.001 -0.018
C 2.134 2.526 -0.018 -0.025 0.004 0.040
F 3.232 3.252 0.256 0.002 0.005 -0.003
C 2.158 1.654 -1.087 0.005 -0.009 -0.023
C 1.015 0.908 -1.360 -0.021 -0.011 0.009
H -0.708 -2.681 2.150 0.002 0.001 -0.003
H 0.253 -3.762 1.117 0.009 -0.007 0.001
H -0.299 -2.372 -0.856 0.009 0.010 0.015
H 0.553 -1.450 0.373 -0.016 0.047 0.013
H -2.664 -1.556 -0.062 3.361 1.845 0.731
H -1.611 -0.507 1.176 -0.172 -0.100 -0.040
H -1.285 -0.240 -1.848 -0.010 0.015 0.022
H -2.242 0.825 -0.836 -0.003 0.006 0.004
H -0.998 2.040 1.106 0.004 -0.002 -0.005
H 1.036 3.379 1.604 0.002 0.000 0.003
H 3.050 1.566 -1.689 0.005 0.000 -0.005
H 1.018 0.221 -2.195 0.007 -0.006 -0.009

# COC[C@@H]1COC(=O)[C@H]1c1ccc([N+](=O)[O-])cc1

31
positions, forces
C 3.626 -0.788 -1.273 0.075 0.002 0.000
O 2.360 -0.240 -1.571 -0.265 -0.287 0.208
C 1.326 -1.173 -1.364 0.147 -0.674 2.882
C 0.005 -0.523 -1.705 0.010 -0.089 0.248
C -0.124 -0.062 -3.152 0.019 0.017 -0.027
O -1.137 0.959 -3.133 0.003 -0.036 -0.027
C -1.276 1.464 -1.883 0.007 0.012 0.024
O -2.073 2.313 -1.618 -0.008 0.011 -0.001
C -0.279 0.782 -0.957 0.018 0.003 -0.004
C -0.731 0.619 0.460 0.010 0.003 0.033
C -2.036 0.220 0.756 -0.025 0.004 -0.022
C -2.431 0.008 2.068 0.036 0.009 -0.005
C -1.502 0.205 3.079 -0.026 -0.021 0.001
N -1.911 -0.021 4.471 -0.043 -0.003 -0.019
O -1.083 0.183 5.345 0.032 0.005 0.027
O -3.055 -0.404 4.669 0.009 0.005 -0.003
C -0.203 0.608 2.823 0.014 0.009 -0.018
C 0.175 0.812 1.502 -0.001 0.002 -0.033
H 3.682 -1.098 -0.225 -0.044 0.010 -0.015
H 3.839 -1.652 -1.907 -0.005 -0.008 -0.001
H 4.365 -0.015 -1.460 -0.007 0.004 -0.008
H 1.315 -1.570 -0.108 0.014 1.071 -3.520
H 1.483 -2.059 -1.992 0.033 -0.052 0.249
H -0.795 -1.236 -1.481 0.019 0.012 -0.007
H -0.459 -0.841 -3.832 0.007 0.009 0.010
H 0.808 0.371 -3.511 0.001 0.002 -0.012
H 0.632 1.389 -0.987 -0.022 -0.006 0.003
H -2.756 0.093 -0.041 0.010 0.001 0.015
H -3.435 -0.297 2.317 -0.020 -0.002 0.003
H 0.483 0.757 3.641 0.010 -0.001 0.015
H 1.185 1.129 1.276 -0.008 -0.007 0.009